## Reaction energies (calculated, gas phase, 298.15 K, ±3 kJ/mol)

reaction	heat of reaction (kJ/mol)	ΔG (kJ/mol)
C=CCCCCN(C)C + hydrogen bromide (Br) → CC(Br)CCCCN(C)C	-83	-36
C=CCCCCN(C)C + water (O) → CC(O)CCCCN(C)C	-49	-1
C=CCCCCN(C)C + hydrogen ([H][H]) → CCCCCCN(C)C	-125	-91
C=CCCCCN(C)C + hydrogen chloride (Cl) → CN(C)CCCCCCCl	-61	-17
C=CCCCCN(C)C + hydrogen chloride (Cl) → CC(Cl)CCCCN(C)C	-75	-29
C=CCCCCN(C)C + chlorine (ClCl) → C=CCCC(Cl)CN(C)C + hydrogen chloride (Cl)	-134	-132
C=CCCCCN(C)C + methane (C) → propene (C=CC) + CCCCN(C)C	12	1
C=CCCCCN(C)C + bromine (BrBr) → CN(C)CCCCC(Br)CBr	-122	-74
NCC(=O)C1CCC1 + methane (C) → acetylcyclobutane (CC(=O)C1CCC1) + methylamine (CN)	20	12
NCC(=O)C1CCC1 + hydroxylamine (NO) → NCC(=NO)C1CCC1 + water (O)	-38	-28
NCC(=O)C1CCC1 + hydrogen ([H][H]) → CCCCC(=O)CN	-143	-114
NCC(=O)C1CCC1 + hydrogen ([H][H]) → CCC(C)C(=O)CN	-148	-116
NCC(=O)C1CCC1 + methanol (CO) → COC(O)(CN)C1CCC1	-50	12
NCC(=O)C1CCC1 + hydrogen cyanide (C#N) → N#CC(O)(CN)C1CCC1	-62	-10
NCC(=O)C1CCC1 + chlorine (ClCl) → NCC(=O)C1CCC1Cl + hydrogen chloride (Cl)	-134	-131
NCC(=O)C1CCC1 + chlorine (ClCl) → NC(Cl)C(=O)C1CCC1 + hydrogen chloride (Cl)	-140	-134
SC12CCCOC1CC2 + hydrogen ([H][H]) → SC1CCCOCCC1	-91	-58
SC12CCCOC1CC2 + hydrogen ([H][H]) → CCC1OCCCC1S	-141	-109
SC12CCCOC1CC2 + chlorine (ClCl) → SC12CCCOC1(Cl)CC2 + hydrogen chloride (Cl)	-148	-144
SC12CCCOC1CC2 + chlorine (ClCl) → SC12CCC1OCCC2Cl + hydrogen chloride (Cl)	-125	-122
CC(=O)n1ccnc1 + methanol (CO) → COC(C)(O)n1ccnc1	-15	39
CC(=O)n1ccnc1 + methane (C) → ethane (CC) + O=Cn1ccnc1	40	38
CC(=O)n1ccnc1 + chlorine (ClCl) → CC(=O)n1ccnc1Cl + hydrogen chloride (Cl)	-100	-97
CC(=O)n1ccnc1 + chlorine (ClCl) → CC(=O)n1cncc1Cl + hydrogen chloride (Cl)	-93	-90
CC(=O)n1ccnc1 + methylamine (CN) → CN=C(C)n1ccnc1 + water (O)	14	18
CC(=O)n1ccnc1 + chlorine (ClCl) → O=C(CCl)n1ccnc1 + hydrogen chloride (Cl)	-93	-91
CC(=O)n1ccnc1 + water (O) → CC(O)(O)n1ccnc1	2	50
CC(=O)n1ccnc1 + hydrogen cyanide (C#N) → CC(O)(C#N)n1ccnc1	1	48